Calculated geometry (isolated molecules, Å, at the energy minimum):

**C=CC[C@H]1C[C@H]1/C=C\C#CC, C11H14**

Rotational constants (GHz): 1.608, 0.500, 0.447

25
C11H14
C 2.8335 1.3001 2.3233
C 2.1869 0.5821 1.4066
C 2.4191 0.6929 -0.0692
C 1.1712 1.1192 -0.8045
C 0.9147 0.6727 -2.2071
C 0.0508 0.1341 -1.0867
C 0.1646 -1.2750 -0.6942
C -0.8377 -2.0047 -0.1752
C -2.1478 -1.4999 0.0705
C -3.2667 -1.0961 0.2888
C -4.6160 -0.6068 0.5498
H 2.6233 1.1912 3.3774
H 3.5944 2.0156 2.0382
H 1.4230 -0.1229 1.7181
H 3.2193 1.4105 -0.2623
H 2.7592 -0.2685 -0.4616
H 0.8263 2.1124 -0.5480
H 0.4625 1.3609 -2.9042
H 1.6274 -0.0159 -2.6398
H -0.9492 0.5375 -1.0156
H 1.1198 -1.7647 -0.8389
H -0.6595 -3.0411 0.0793
H -5.1320 -1.2580 1.2527
H -4.5889 0.3962 0.9722
H -5.1980 -0.5716 -0.3698

**C=CC[C@H]1C[C@H]1/C=C\C(=C)C, C11H16**

Rotational constants (GHz): 1.571, 0.639, 0.521

27
C11H16
C 3.6971 0.3576 0.4662
C 2.3812 0.5603 0.5105
C 1.5791 0.6239 1.7743
C 0.5532 -0.4821 1.8434
C -0.7367 -0.2885 2.5784
C -0.7503 -0.3767 1.0720
C -1.0647 0.8253 0.2791
C -1.3690 0.8566 -1.0280
C -1.4022 -0.2799 -1.9620
C -0.4883 -1.2587 -1.9477
C -2.5119 -0.2516 -2.9745
H 4.2293 0.3087 -0.4730
H 4.2761 0.2388 1.3732
H 1.8254 0.6738 -0.4147
H 2.2465 0.5605 2.6362
H 1.0702 1.5889 1.8357
H 0.9760 -1.4785 1.8735
H -0.9133 0.6889 3.0078
H -1.1464 -1.1145 3.1397
H -1.1024 -1.3058 0.6467
H -1.0853 1.7675 0.8161
H -1.6573 1.8139 -1.4502
H 0.3341 -1.2555 -1.2464
H -0.5372 -2.0712 -2.6598
H -2.4710 0.6685 -3.5600
H -2.4477 -1.0973 -3.6556
H -3.4842 -0.2729 -2.4810